Bond strengths, computed (gas phase, 298.15 K, some bonds left out, ±3 kJ/mol):

**FC(F)(F)OC12CCSC1(C=Cc1nnno1)OCN2**

| bond | radicals formed | bond dissociation enthalpy (kJ/mol) |
| --- | --- | --- |
| C-F | fluorine atom ([F]) + F[C](F)OC12CCSC1(C=Cc1nnno1)OCN2 | 531.4 |
| C-H | FC(F)(F)OC12CCSC1([C]=Cc1nnno1)OCN2 + hydrogen atom ([H]) | 474.4 |
| C-H | FC(F)(F)OC12CCSC1(C=[C]c1nnno1)OCN2 + hydrogen atom ([H]) | 470.9 |
| C-H | FC(F)(F)OC12[CH]CSC1(C=Cc1nnno1)OCN2 + hydrogen atom ([H]) | 422.2 |
| C-C | FC(F)(F)OC12CCS[C]1OCN2 + [CH]=Cc1nnno1 | 420.8 |
| C-O | F[C](F)F + [O]C12CCSC1(C=Cc1nnno1)OCN2 | 417.8 |
| N-H | FC(F)(F)OC12CCSC1(C=Cc1nnno1)OC[N]2 + hydrogen atom ([H]) | 409.8 |
| C-O | [O]C(F)(F)F + C(=CC12OCN[C]1CCS2)c1nnno1 | 403.2 |
| C-H | FC(F)(F)OC12C[CH]SC1(C=Cc1nnno1)OCN2 + hydrogen atom ([H]) | 401.3 |
| C-H | FC(F)(F)OC12CCSC1(C=Cc1nnno1)O[CH]N2 + hydrogen atom ([H]) | 392.8 |

**FC(F)(F)OC1CC(Br)C(C(F)(F)F)c2c1n[nH]c2OCN1CC1**

| bond | radicals formed | bond dissociation enthalpy (kJ/mol) |
| --- | --- | --- |
| C-F | fluorine atom ([F]) + F[C](F)OC1CC(Br)C(C(F)(F)F)c2c1n[nH]c2OCN1CC1 | 535.4 |
| C-F | F[C](F)C1c2c(n[nH]c2OCN2CC2)C(OC(F)(F)F)CC1Br + fluorine atom ([F]) | 532.0 |
| C-O | FC(F)(F)OC1CC(Br)C(C(F)(F)F)c2[c][nH]nc21 + [O]CN1CC1 | 450.6 |
| C-H | FC(F)(F)OC1CC(Br)C(C(F)(F)F)c2c1n[nH]c2OCN1[CH]C1 + hydrogen atom ([H]) | 443.9 |
| C-O | F[C](F)F + [O]C1CC(Br)C(C(F)(F)F)c2c1n[nH]c2OCN1CC1 | 439.0 |
| N-H | FC(F)(F)OC1CC(Br)C(C(F)(F)F)C2=C(OCN3CC3)[N]N=C21 + hydrogen atom ([H]) | 415.1 |
| C-H | FC(F)(F)OC1CC(Br)C(C(F)(F)F)c2c1n[nH]c2O[CH]N1CC1 + hydrogen atom ([H]) | 408.1 |
| C-H | FC(F)(F)OC1[CH]C(Br)C(C(F)(F)F)c2c1n[nH]c2OCN1CC1 + hydrogen atom ([H]) | 407.5 |
| C-H | FC(F)(F)OC1C[C](Br)C(C(F)(F)F)c2c1n[nH]c2OCN1CC1 + hydrogen atom ([H]) | 406.4 |
| C-H | FC(F)(F)O[C]1CC(Br)C(C(F)(F)F)c2c1n[nH]c2OCN1CC1 + hydrogen atom ([H]) | 375.8 |
| C-H | FC(F)(F)OC1CC(Br)[C](C(F)(F)F)c2c1n[nH]c2OCN1CC1 + hydrogen atom ([H]) | 361.1 |
| C-O | [O]C(F)(F)F + FC(F)(F)C1c2c(n[nH]c2OCN2CC2)[CH]CC1Br | 360.4 |
| C-N | [CH2]Oc1[nH]nc2c1C(C(F)(F)F)C(Br)CC2OC(F)(F)F + C1C[N]1 | 353.2 |
| C-C | FC(F)(F)OC1CC(Br)[CH]c2c1n[nH]c2OCN1CC1 + F[C](F)F | 351.5 |
| C-Br | FC(F)(F)OC1C[CH]C(C(F)(F)F)c2c1n[nH]c2OCN1CC1 + bromine atom ([Br]) | 286.9 |
| C-O | [O]c1[nH]nc2c1C(C(F)(F)F)C(Br)CC2OC(F)(F)F + [CH2]N1CC1 | 242.2 |

**FC(F)(F)OC1CC(Br)N(C(F)(F)F)C1**

| bond | radicals formed | bond dissociation enthalpy (kJ/mol) |
| --- | --- | --- |
| C-F | fluorine atom ([F]) + F[C](F)OC1CC(Br)N(C(F)(F)F)C1 | 535.8 |
| C-F | F[C](F)N1CC(OC(F)(F)F)CC1Br + fluorine atom ([F]) | 518.0 |
| C-O | F[C](F)F + [O]C1CC(Br)N(C(F)(F)F)C1 | 438.0 |
| C-H | FC(F)(F)O[C]1CC(Br)N(C(F)(F)F)C1 + hydrogen atom ([H]) | 416.7 |
| C-H | FC(F)(F)OC1[CH]C(Br)N(C(F)(F)F)C1 + hydrogen atom ([H]) | 410.0 |
| C-H | FC(F)(F)OC1C[C](Br)N(C(F)(F)F)C1 + hydrogen atom ([H]) | 410.0 |
| C-O | [O]C(F)(F)F + FC(F)(F)N1C[CH]CC1Br | 404.2 |
| C-H | FC(F)(F)OC1[CH]N(C(F)(F)F)C(Br)C1 + hydrogen atom ([H]) | 398.7 |
| C-N | FC(F)(F)OC1C[N]C(Br)C1 + F[C](F)F | 394.5 |
| C-Br | FC(F)(F)OC1C[CH]N(C(F)(F)F)C1 + bromine atom ([Br]) | 279.4 |